# Conformers of C#CCC(=S)OCC(=O)OC, calculated (gas phase, atoms numbered as in the SMILES, hydrogens last, ±0.1 kcal/mol)

conformer: shape | energy above the lowest (kcal/mol)
1: C2-C3-C4-S5 119°; C3-C4-O6-C7 -178°; C4-O6-C7-C8 74°; O6-C7-C8-O9 13°; C7-C8-O10-C11 -179° | 0.00
2: C2-C3-C4-S5 119°; C3-C4-O6-C7 179°; C4-O6-C7-C8 73°; O6-C7-C8-O9 -167°; C7-C8-O10-C11 -180° | 0.62
3: C2-C3-C4-S5 -115°; C3-C4-O6-C7 -179°; C4-O6-C7-C8 74°; O6-C7-C8-O9 13°; C7-C8-O10-C11 -178° | 0.77
4: C2-C3-C4-S5 -113°; C3-C4-O6-C7 -178°; C4-O6-C7-C8 71°; O6-C7-C8-O9 -166°; C7-C8-O10-C11 -179° | 0.77
5: C2-C3-C4-S5 -113°; C3-C4-O6-C7 -178°; C4-O6-C7-C8 -170°; O6-C7-C8-O9 -154°; C7-C8-O10-C11 178° | 2.30